Calculated bonds broken and formed (gas phase, 298.15 K, bond dissociation enthalpies in kcal/mol, machine-learned potential, ±0.6 kcal/mol)

COC(=O)C1CCC(CO)C(CN)C1 + S (hydrogen sulfide) → COC(=O)S + NCC1CCCCC1CO; broken C-C in COC(=O)C1CCC(CO)C(CN)C1 91.4, S-H in S (hydrogen sulfide) 90.9; formed C-S in COC(=O)S 79.3, C-H in NCC1CCCCC1CO 99.0; ΔH 182.3 - 178.3 = 4.0 kcal/mol

COC1CC(S)CCC1C + OO (hydrogen peroxide) → CO (methanol) + COC1CC(S)CCC1O; broken C-C in COC1CC(S)CCC1C 89.4, O-O in OO (hydrogen peroxide) 50.1; formed C-O in CO (methanol) 91.8, C-O in COC1CC(S)CCC1O 97.4; ΔH 139.5 - 189.2 = -49.7 kcal/mol